Enthalpies of homolysis (calculated, isolated molecules, 298.15 K, ±2 kJ/mol)

O=C1CCC(S)CC1Cc1ccccc1:

bond	radicals formed	enthalpy of homolysis (kJ/mol)
C-H	O=C1CCC(S)CC1Cc1cc[c]cc1 + [H] (hydrogen atom)	472.7
C-H	O=C1CCC(S)CC1Cc1[c]cccc1 + [H] (hydrogen atom)	471.1
C-H	O=C1CCC(S)CC1Cc1c[c]ccc1 + [H] (hydrogen atom)	471.1
C-C	[CH2]C1CC(S)CCC1=O + [c]1ccccc1 (phenyl radical)	433.6
C-H	O=C1CCC(S)[CH]C1Cc1ccccc1 + [H] (hydrogen atom)	413.2
C-H	O=C1C[CH]C(S)CC1Cc1ccccc1 + [H] (hydrogen atom)	409.3
C-H	O=C1CC[C](S)CC1Cc1ccccc1 + [H] (hydrogen atom)	389.9
C-H	O=C1[CH]CC(S)CC1Cc1ccccc1 + [H] (hydrogen atom)	384.8
C-H	O=C1CCC(S)CC1[CH]c1ccccc1 + [H] (hydrogen atom)	371.2
C-H	O=C1CCC(S)C[C]1Cc1ccccc1 + [H] (hydrogen atom)	367.9
S-H	O=C1CCC([S])CC1Cc1ccccc1 + [H] (hydrogen atom)	366.4
C-S	O=C1CC[CH]CC1Cc1ccccc1 + [SH] (sulfanyl radical)	311.7
C-C	O=C1[CH]CC(S)CC1 + [CH2]c1ccccc1 (benzyl radical)	292.8

O=C1CCC(S)CC1Cl:

bond	radicals formed	enthalpy of homolysis (kJ/mol)
C-H	O=C1C[CH]C(S)CC1Cl + [H] (hydrogen atom)	415.7
C-H	O=C1CCC(S)[CH]C1Cl + [H] (hydrogen atom)	411.9
C-H	O=C1CC[C](S)CC1Cl + [H] (hydrogen atom)	392.8
C-H	O=C1[CH]CC(S)CC1Cl + [H] (hydrogen atom)	386.4
C-H	O=C1CCC(S)C[C]1Cl + [H] (hydrogen atom)	370.3
S-H	O=C1CCC([S])CC1Cl + [H] (hydrogen atom)	367.9
C-Cl	O=C1[CH]CC(S)CC1 + [Cl] (chlorine atom)	313.8
C-S	O=C1CC[CH]CC1Cl + [SH] (sulfanyl radical)	312.2

O=C1CCC(S)CC1S:

bond	radicals formed	enthalpy of homolysis (kJ/mol)
C-H	O=C1C[CH]C(S)CC1S + [H] (hydrogen atom)	410.0
C-H	O=C1CCC(S)[CH]C1S + [H] (hydrogen atom)	409.2
C-H	O=C1CC[C](S)CC1S + [H] (hydrogen atom)	389.5
C-H	O=C1[CH]CC(S)CC1S + [H] (hydrogen atom)	385.4
S-H	O=C1CCC(S)CC1[S] + [H] (hydrogen atom)	367.0
S-H	O=C1CCC([S])CC1S + [H] (hydrogen atom)	366.0
C-H	O=C1CCC(S)C[C]1S + [H] (hydrogen atom)	333.8
C-S	O=C1CC[CH]CC1S + [SH] (sulfanyl radical)	310.2
C-S	O=C1[CH]CC(S)CC1 + [SH] (sulfanyl radical)	275.4

O=C1CCC(S)CC1c1ccccc1:

bond	radicals formed	enthalpy of homolysis (kJ/mol)
C-H	O=C1CCC(S)CC1c1cc[c]cc1 + [H] (hydrogen atom)	472.3
C-H	O=C1CCC(S)CC1c1c[c]ccc1 + [H] (hydrogen atom)	471.2
C-H	O=C1CCC(S)CC1c1[c]cccc1 + [H] (hydrogen atom)	470.3
C-H	O=C1CCC(S)[CH]C1c1ccccc1 + [H] (hydrogen atom)	414.7
C-H	O=C1C[CH]C(S)CC1c1ccccc1 + [H] (hydrogen atom)	409.1
C-C	O=C1[CH]CC(S)CC1 + [c]1ccccc1 (phenyl radical)	389.2
C-H	O=C1CC[C](S)CC1c1ccccc1 + [H] (hydrogen atom)	386.6
C-H	O=C1[CH]CC(S)CC1c1ccccc1 + [H] (hydrogen atom)	384.8
S-H	O=C1CCC([S])CC1c1ccccc1 + [H] (hydrogen atom)	366.1
C-H	O=C1CCC(S)C[C]1c1ccccc1 + [H] (hydrogen atom)	351.8
C-S	O=C1CC[CH]CC1c1ccccc1 + [SH] (sulfanyl radical)	311.1